Reaction energies (calculated, gas phase, 298.15 K, ±0.8 kcal/mol)

{"reaction": "FCC1CCN1 + C = CC1CCN1 + CF", "type": "exchange of groups with methane", "heat_of_reaction_kcal_per_mol": 5.4}
{"reaction": "FCC1CCN1 + ClCl = FCC1NCC1Cl + Cl", "type": "chlorination of a saturated carbon", "heat_of_reaction_kcal_per_mol": -30.2}
{"reaction": "FCC1CCN1 + ClCl = FCC1CC(Cl)N1 + Cl", "type": "chlorination of a saturated carbon", "heat_of_reaction_kcal_per_mol": -34.8}
{"reaction": "O=S1(=O)CCC=C1Oc1ccccc1 + BrBr = O=S1(=O)CCC(Br)C1(Br)Oc1ccccc1", "type": "addition of bromine to the C=C bond", "heat_of_reaction_kcal_per_mol": -23.2}
{"reaction": "O=S1(=O)CCC=C1Oc1ccccc1 + O[N+](=O)[O-] = O=[N+]([O-])c1cccc(OC2=CCCS2(=O)=O)c1 + O", "type": "nitration of the aromatic ring with nitric acid", "heat_of_reaction_kcal_per_mol": -28.7}
{"reaction": "O=S1(=O)CCC=C1Oc1ccccc1 + Cl = O=S1(=O)CCC(Cl)C1Oc1ccccc1", "type": "addition of hydrogen chloride to the C=C bond", "heat_of_reaction_kcal_per_mol": -14.9}
{"reaction": "O=S1(=O)CCC=C1Oc1ccccc1 + O[N+](=O)[O-] = O=[N+]([O-])c1ccc(OC2=CCCS2(=O)=O)cc1 + O", "type": "nitration of the aromatic ring with nitric acid", "heat_of_reaction_kcal_per_mol": -30.0}
{"reaction": "O=S1(=O)CCC=C1Oc1ccccc1 + ClCl = O=S1(=O)CCC=C1Oc1ccccc1Cl + Cl", "type": "chlorination of the aromatic ring", "heat_of_reaction_kcal_per_mol": -27.6}
{"reaction": "O=S1(=O)CCC=C1Oc1ccccc1 + Cl = O=S1(=O)CCCC1(Cl)Oc1ccccc1", "type": "addition of hydrogen chloride to the C=C bond", "heat_of_reaction_kcal_per_mol": -13.6}
{"reaction": "O=S1(=O)CCC=C1Oc1ccccc1 + [H][H] = O=S1(=O)CCCC1Oc1ccccc1", "type": "hydrogenation of the C=C bond", "heat_of_reaction_kcal_per_mol": -31.2}
{"reaction": "O=S1(=O)CCC=C1Oc1ccccc1 + O = O=S1(=O)CCC(O)C1Oc1ccccc1", "type": "addition of water to the C=C bond", "heat_of_reaction_kcal_per_mol": -13.2}